**Computed conformers (gas phase, atoms numbered as in the SMILES, hydrogens last, from a machine-learned potential, ±0.1 kcal/mol)**

**CC#CCC(=O)N(C)C**

| conformer | shape | ΔE (kcal/mol) |
| --- | --- | --- |
| 1 | C3-C4-C5-O6 112°; C4-C5-N7-C8 7° | 0.00 |
| 2 | C3-C4-C5-O6 1°; C4-C5-N7-C8 12° | 2.13 |

**CC#CCC(=O)N(C)CC1CCC1**

| conformer | shape | ΔE (kcal/mol) |
| --- | --- | --- |
| 1 | C3-C4-C5-O6 112°; C4-C5-N7-C8 179°; C5-N7-C9-C10 102°; N7-C9-C10-C11 80° | 0.00 |
| 2 | C3-C4-C5-O6 -112°; C4-C5-N7-C8 -6°; C5-N7-C9-C10 99°; N7-C9-C10-C11 -169° | 0.07 |
| 3 | C3-C4-C5-O6 109°; C4-C5-N7-C8 1°; C5-N7-C9-C10 -99°; N7-C9-C10-C11 168° | 0.30 |
| 4 | C3-C4-C5-O6 -116°; C4-C5-N7-C8 -1°; C5-N7-C9-C10 -100°; N7-C9-C10-C11 171° | 0.41 |
| 5 | C3-C4-C5-O6 112°; C4-C5-N7-C8 -9°; C5-N7-C9-C10 85°; N7-C9-C10-C11 70° | 0.55 |

**CC#CCC(=O)N(C)CCC#N**

| conformer | shape | ΔE (kcal/mol) |
| --- | --- | --- |
| 1 | C3-C4-C5-O6 113°; C4-C5-N7-C8 -1°; C5-N7-C9-C10 -69°; N7-C9-C10-C11 -56° | 0.00 |
| 2 | C3-C4-C5-O6 114°; C4-C5-N7-C8 0°; C5-N7-C9-C10 77°; N7-C9-C10-C11 59° | 0.64 |
| 3 | C3-C4-C5-O6 -111°; C4-C5-N7-C8 3°; C5-N7-C9-C10 -73°; N7-C9-C10-C11 -58° | 0.75 |
| 4 | C3-C4-C5-O6 -110°; C4-C5-N7-C8 -9°; C5-N7-C9-C10 76°; N7-C9-C10-C11 176° | 1.93 |
| 5 | C3-C4-C5-O6 117°; C4-C5-N7-C8 -3°; C5-N7-C9-C10 81°; N7-C9-C10-C11 176° | 2.16 |

**CC#CCC(=O)N(C)CCO**

| conformer | shape | ΔE (kcal/mol) |
| --- | --- | --- |
| 1 | C3-C4-C5-O6 119°; C4-C5-N7-C8 -5°; C5-N7-C9-C10 88°; N7-C9-C10-O11 -63°; C9-C10-O11-H24 -7°; hydrogen bond O11-H···O6 1.93 Å | 0.00 |
| 2 | C3-C4-C5-O6 -106°; C4-C5-N7-C8 -7°; C5-N7-C9-C10 82°; N7-C9-C10-O11 -77°; C9-C10-O11-H24 20°; hydrogen bond O11-H···O6 1.89 Å | 0.29 |
| 3 | C3-C4-C5-O6 106°; C4-C5-N7-C8 8°; C5-N7-C9-C10 -83°; N7-C9-C10-O11 75°; C9-C10-O11-H24 -17°; hydrogen bond O11-H···O6 1.89 Å | 0.30 |
| 4 | C3-C4-C5-O6 -112°; C4-C5-N7-C8 5°; C5-N7-C9-C10 74°; N7-C9-C10-O11 54°; C9-C10-O11-H24 -75° | 1.19 |
| 5 | C3-C4-C5-O6 -110°; C4-C5-N7-C8 6°; C5-N7-C9-C10 79°; N7-C9-C10-O11 56°; C9-C10-O11-H24 -74° | 1.21 |

**CC#CCC(=O)N(C)CNC(C)=O**

| conformer | shape | ΔE (kcal/mol) |
| --- | --- | --- |
| 1 | C3-C4-C5-O6 -109°; C4-C5-N7-C8 -9°; C5-N7-C9-N10 65°; N7-C9-N10-C11 80°; C9-N10-C11-C12 -174° | 0.00 |
| 2 | C3-C4-C5-O6 -109°; C4-C5-N7-C8 -9°; C5-N7-C9-N10 65°; N7-C9-N10-C11 82°; C9-N10-C11-C12 -175° | 0.05 |
| 3 | C3-C4-C5-O6 -109°; C4-C5-N7-C8 -5°; C5-N7-C9-N10 64°; N7-C9-N10-C11 77°; C9-N10-C11-C12 -169° | 0.07 |
| 4 | C3-C4-C5-O6 113°; C4-C5-N7-C8 -10°; C5-N7-C9-N10 67°; N7-C9-N10-C11 80°; C9-N10-C11-C12 -175° | 0.28 |
| 5 | C3-C4-C5-O6 -4°; C4-C5-N7-C8 3°; C5-N7-C9-N10 -69°; N7-C9-N10-C11 -78°; C9-N10-C11-C12 174° | 1.92 |

**CC#CCC(=O)N(C)COc1ccccc1**

| conformer | shape | ΔE (kcal/mol) |
| --- | --- | --- |
| 1 | C3-C4-C5-O6 -112°; C4-C5-N7-C8 2°; C5-N7-C9-O10 121°; N7-C9-O10-C11 -65°; C9-O10-C11-C12 165° | 0.00 |
| 2 | C3-C4-C5-O6 112°; C4-C5-N7-C8 -1°; C5-N7-C9-O10 -121°; N7-C9-O10-C11 64°; C9-O10-C11-C12 -163° | 0.09 |
| 3 | C3-C4-C5-O6 113°; C4-C5-N7-C8 -2°; C5-N7-C9-O10 -120°; N7-C9-O10-C11 64°; C9-O10-C11-C12 19° | 0.20 |
| 4 | C3-C4-C5-O6 112°; C4-C5-N7-C8 -173°; C5-N7-C9-O10 -81°; N7-C9-O10-C11 -179°; C9-O10-C11-C12 -180° | 2.03 |